Torsional profiles of CC#C[C@@](C)(N)C#N (calculated, gas phase, the rest relaxed at each angle, atoms numbered as in the SMILES, hydrogens last, from a machine-learned potential, ±0.1 kcal/mol)

| C3-C4-N6-H15 angle (degrees) | torsional energy (kcal/mol) |
| --- | --- |
| 0 | 2.9 |
| 15 | 2.3 |
| 30 | 1.3 |
| 45 | 0.7 |
| 60 | 0.5 |
| 75 | 0.9 |
| 90 | 1.7 |
| 105 | 2.4 |
| 120 | 2.4 |
| 135 | 1.7 |
| 150 | 0.8 |
| 165 | 0.1 |
| 180 | 0.0 |
| 195 | 0.6 |
| 210 | 1.8 |
| 225 | 3.1 |
| 240 | 4.1 |
| 255 | 4.1 |
| 270 | 3.3 |
| 285 | 2.5 |
| 300 | 2.1 |
| 315 | 2.2 |
| 330 | 2.6 |
| 345 | 3.0 |